## Computed vibrations (gas phase, harmonic)

### C#CCC/C(=N\C)C(F)F, C7H9F2N

Frequencies (harmonic, cm-1): 48, 55, 76, 106, 139, 165, 205, 268, 317, 343, 365, 403, 484, 573, 642, 649, 656, 703, 783, 860, 970, 997, 1037, 1063, 1081, 1125, 1140, 1159, 1193, 1271, 1308, 1334, 1378, 1383, 1402, 1440, 1486, 1489, 1507, 1522, 1733, 2178, 3033, 3054, 3077, 3098, 3110, 3122, 3129, 3144, 3464
Zero-point energy: 93.3 kcal/mol
Entropy at 298.15 K (vibrations below 60 cm^-1 counted as 60): 438.5 J/(mol K)
Rotational constants (GHz): 1.607, 0.843, 0.632

### C#CCC/C(=N/C)N(C)C, C8H14N2

Frequencies (harmonic, cm-1): 52, 79, 94, 102, 148, 212, 227, 248, 255, 281, 286, 341, 344, 387, 454, 504, 607, 639, 642, 647, 769, 790, 955, 978, 1032, 1068, 1080, 1086, 1114, 1126, 1140, 1175, 1186, 1195, 1268, 1290, 1322, 1351, 1410, 1434, 1449, 1470, 1477, 1482, 1493, 1505, 1509, 1514, 1516, 1529, 1706, 2173, 2978, 2983, 3010, 3036, 3075, 3078, 3078, 3082, 3088, 3110, 3119, 3140, 3171, 3465
Zero-point energy: 130.9 kcal/mol
Entropy at 298.15 K (vibrations below 60 cm^-1 counted as 60): 449.3 J/(mol K)
Rotational constants (GHz): 2.186, 0.708, 0.573

### C#CCC/C(=N\C)N(C)C, C8H14N2

Frequencies (harmonic, cm-1): 45, 63, 90, 120, 132, 164, 169, 192, 226, 288, 300, 333, 392, 436, 461, 519, 580, 646, 651, 677, 756, 805, 939, 973, 1034, 1044, 1081, 1084, 1110, 1126, 1154, 1167, 1176, 1242, 1281, 1308, 1315, 1376, 1414, 1443, 1444, 1476, 1486, 1490, 1493, 1504, 1510, 1520, 1533, 1536, 1688, 2175, 2988, 3000, 3009, 3051, 3061, 3085, 3092, 3099, 3101, 3117, 3139, 3145, 3160, 3464
Zero-point energy: 131.1 kcal/mol
Entropy at 298.15 K (vibrations below 60 cm^-1 counted as 60): 455.8 J/(mol K)
Rotational constants (GHz): 1.853, 0.815, 0.608

### C#CCC/C(=N/C)c1ccc(OC)cc1, C13H15NO

Frequencies (harmonic, cm-1): 29, 33, 59, 62, 101, 119, 150, 164, 190, 224, 263, 272, 289, 326, 347, 390, 421, 431, 503, 528, 541, 580, 635, 643, 646, 659, 674, 753, 817, 829, 840, 846, 918, 958, 967, 978, 1024, 1030, 1074, 1085, 1092, 1121, 1128, 1179, 1183, 1195, 1199, 1213, 1241, 1283, 1305, 1333, 1336, 1357, 1376, 1437, 1442, 1475, 1480, 1482, 1494, 1507, 1508, 1518, 1552, 1620, 1660, 1708, 2174, 3021, 3023, 3036, 3050, 3091, 3092, 3096, 3112, 3122, 3159, 3177, 3185, 3206, 3220, 3464
Zero-point energy: 155.9 kcal/mol
Entropy at 298.15 K (vibrations below 60 cm^-1 counted as 60): 520.1 J/(mol K)
Rotational constants (GHz): 0.958, 0.349, 0.323

### C#CCC/C(=N\C)c1ccc(OC)cc1, C13H15NO

Frequencies (harmonic, cm-1): 28, 35, 59, 89, 110, 114, 138, 151, 191, 225, 256, 265, 329, 335, 353, 375, 423, 439, 485, 510, 524, 596, 642, 646, 651, 660, 724, 747, 793, 820, 827, 859, 949, 953, 974, 1003, 1027, 1036, 1058, 1079, 1094, 1107, 1130, 1157, 1183, 1188, 1201, 1214, 1279, 1287, 1309, 1334, 1340, 1352, 1376, 1434, 1450, 1479, 1487, 1489, 1507, 1514, 1517, 1530, 1553, 1622, 1658, 1684, 2175, 3013, 3023, 3049, 3076, 3084, 3087, 3092, 3126, 3130, 3160, 3193, 3199, 3218, 3222, 3463
Zero-point energy: 156.2 kcal/mol
Entropy at 298.15 K (vibrations below 60 cm^-1 counted as 60): 519.2 J/(mol K)
Rotational constants (GHz): 0.986, 0.301, 0.236

### C#CCC/C(Br)=N\C, C6H8BrN

Frequencies (harmonic, cm-1): 33, 46, 79, 153, 203, 237, 273, 324, 337, 359, 489, 619, 645, 649, 661, 836, 890, 965, 1025, 1057, 1101, 1103, 1162, 1227, 1247, 1357, 1370, 1432, 1479, 1484, 1501, 1524, 1730, 2178, 3032, 3059, 3065, 3103, 3107, 3121, 3147, 3463
Zero-point energy: 78.4 kcal/mol
Entropy at 298.15 K (vibrations below 60 cm^-1 counted as 60): 414.5 J/(mol K)
Rotational constants (GHz): 1.859, 0.920, 0.736